Calculated tautomers (isolated molecules, 298.15 K, machine-learned potential, ±1.7 kJ/mol)

tautomer A	tautomer B	ΔH (A to B) (kJ/mol)	ΔG (A to B) (kJ/mol)
CCc1ccc(=N)[nH]c1	CCc1ccc(N)nc1	-57.5	-57.6